## Enthalpies of isomers, calculated (isolated molecules, 298.15 K)

### C6H13NO5S (±0.6 kcal/mol)

| isomer | enthalpy above the lowest of these (kcal/mol) |
| --- | --- |
| CN(C)[C@H]1CO[C@H](OS(=O)(=O)O)C1 | 0.0 |
| CN(C)COC(=O)[C@H](O)S(C)(=O)=O | 0.6 |
| CC(=O)NCOCOCS(C)(=O)=O | 1.1 |
| CN(C)[C@H](O)C(=O)OCS(C)(=O)=O | 4.2 |

### C9H16O2 (±0.2 kcal/mol)

| isomer | enthalpy above the lowest of these (kcal/mol) |
| --- | --- |
| COC(=O)[C@H]1CCCC[C@@H]1C | 0.0 |
| COC(=O)[C@H]1CCCC[C@H]1C | 1.8 |

### C7H9NO4S (±0.2 kcal/mol)

| isomer | enthalpy above the lowest of these (kcal/mol) |
| --- | --- |
| CS(=O)(=O)C(=O)/C=C/[C@H](O)CC#N | 0.0 |
| CS(=O)(=O)C(=O)/C=C\[C@H](O)CC#N | 1.8 |

### C13H22FN5O2 (±0.3 kcal/mol)

| isomer | enthalpy above the lowest of these (kcal/mol) |
| --- | --- |
| CN(C)[C@H]1CCC[C@H](NC(=O)Nc2c(F)n[nH]c2O)CC1 | 0.0 |
| CN(C)[C@H]1CCC[C@@H](NC(=O)Nc2c(F)n[nH]c2O)CC1 | 0.1 |

### C17H24N2OS2 (±0.9 kcal/mol)

| isomer | enthalpy above the lowest of these (kcal/mol) |
| --- | --- |
| C[C@H]1C[C@H]2SCCC[C@@H]2N[C@@]1(C)C(=O)C/C=N/c1cccs1 | 0.0 |
| CC(C)[C@H]1S[C@H]2S[C@@H]3CCC[C@]23C[C@H]1COc1ncccn1 | 2.7 |
| O/N=C/c1ccccc1NC[C@H]1C[C@H]2CSCCC[C@H]2CS1 | 19.9 |

### C8H10N2O (±0.2 kcal/mol)

| isomer | enthalpy above the lowest of these (kcal/mol) |
| --- | --- |
| NC/C(O)=C/c1ccncc1 | 0.0 |
| NC/C(O)=C\c1ccncc1 | 2.4 |

### C13H19ClN6O3S (±0.3 kcal/mol)

| isomer | enthalpy above the lowest of these (kcal/mol) |
| --- | --- |
| C[C@H](O)O[C@H]1CCN[C@@H](CCc2nn(Cc3nnno3)cc2Cl)S1 | 0.0 |
| C[C@H](O)O[C@H]1CCN[C@H](CCc2nn(Cc3nnno3)cc2Cl)S1 | 0.0 |
| C[C@H](O)O[C@@H]1CCN[C@@H](CCc2nn(Cc3nnno3)cc2Cl)S1 | 0.1 |
| C[C@H](O)O[C@@H]1CCN[C@H](CCc2nn(Cc3nnno3)cc2Cl)S1 | 3.6 |

### C9H15NO (±0.2 kcal/mol)

| isomer | enthalpy above the lowest of these (kcal/mol) |
| --- | --- |
| NC[C@@H]1C=C[C@H](CCO)C=C1 | 0.0 |
| NC[C@@H]1C=C[C@@H](CCO)C=C1 | 2.2 |